# Effects of one substituent, calculated (isolated molecules, 298.15 K, from a machine-learned potential, ±0.6 kcal/mol)

## Deprotonation enthalpy

| substituent | molecule | product | deprotonation enthalpy (kcal/mol) |
| --- | --- | --- | --- |
| acetamido | COc1cccc(C(=O)CNC(C)=O)c1 | COc1cccc(C(=O)[CH-]NC(C)=O)c1 | 346.1 |
| isopropyl | COc1cccc(C(=O)CC(C)C)c1 | COc1cccc(C(=O)[CH-]C(C)C)c1 | 358.5 |
| carboxy | COc1cccc(C(=O)CC(=O)O)c1 | COc1cccc(C(=O)[CH-]C(=O)O)c1 | 326.8 |
| ethyl | CCCC(=O)c1cccc(OC)c1 | CC[CH-]C(=O)c1cccc(OC)c1 | 359.6 |
| aminomethyl | COc1cccc(C(=O)CCN)c1 | COc1cccc(C(=O)[CH-]CN)c1 | 356.0 |
| hydroxymethyl | COc1cccc(C(=O)CCO)c1 | COc1cccc(C(=O)[CH-]CO)c1 | 352.2 |
| methylsulfonyl | COc1cccc(C(=O)CS(C)(=O)=O)c1 | COc1cccc(C(=O)[CH-]S(C)(=O)=O)c1 | 335.4 |
| tert-butyl | COc1cccc(C(=O)CC(C)(C)C)c1 | COc1cccc(C(=O)[CH-]C(C)(C)C)c1 | 356.8 |
| phenyl | COc1cccc(C(=O)Cc2ccccc2)c1 | COc1cccc(C(=O)[CH-]c2ccccc2)c1 | 344.6 |
| methoxy | COCC(=O)c1cccc(OC)c1 | CO[CH-]C(=O)c1cccc(OC)c1 | 357.2 |
| chloro | COc1cccc(C(=O)CCl)c1 | COc1cccc(C(=O)[CH-]Cl)c1 | 350.6 |
| trifluoromethyl | COc1cccc(C(=O)CC(F)(F)F)c1 | COc1cccc(C(=O)[CH-]C(F)(F)F)c1 | 344.1 |

## Loss of water

| substituent | molecule | product | reaction enthalpy (kcal/mol) |
| --- | --- | --- | --- |
| methylsulfonyl | CS(=O)(=O)CC(N)(O)S(C)(=O)=O | CS(=O)(=O)C=C(N)S(C)(=O)=O + O | 12.4 |
| fluoro | CS(=O)(=O)C(N)(O)CF | CS(=O)(=O)C(N)=CF + O | 13.1 |
| H | CC(N)(O)S(C)(=O)=O | C=C(N)S(C)(=O)=O + O | 15.7 |
| aminomethyl | CS(=O)(=O)C(N)(O)CCN | CS(=O)(=O)C(N)=CCN + O | 14.8 |
| chloro | CS(=O)(=O)C(N)(O)CCl | CS(=O)(=O)C(N)=CCl + O | 11.3 |
| cyclobutyl | CS(=O)(=O)C(N)(O)CC1CCC1 | CS(=O)(=O)C(N)=CC1CCC1 + O | 13.0 |

## Proton affinity

| substituent | molecule | product | proton affinity (kcal/mol) |
| --- | --- | --- | --- |
| vinyl | C=CCOCC1CC1 | C=CC[OH+]CC1CC1 | 202.3 |
| nitro | O=[N+]([O-])COCC1CC1 | O=[N+]([O-])C[OH+]CC1CC1 | 185.0 |
| phenyl | c1ccc(COCC2CC2)cc1 | c1ccc(C[OH+]CC2CC2)cc1 | 205.1 |
| methoxy | COCOCC1CC1 | COC[OH+]CC1CC1 | 199.1 |
| acetyl | CC(=O)COCC1CC1 | CC(=O)C[OH+]CC1CC1 | 205.6 |
| hydroxy | OCOCC1CC1 | OC[OH+]CC1CC1 | 196.9 |
| isopropyl | CC(C)COCC1CC1 | CC(C)C[OH+]CC1CC1 | 203.8 |
| ethynyl | C#CCOCC1CC1 | C#CC[OH+]CC1CC1 | 197.6 |
| 4-methylphenyl | Cc1ccc(COCC2CC2)cc1 | Cc1ccc(C[OH+]CC2CC2)cc1 | 206.7 |
| cyano | N#CCOCC1CC1 | N#CC[OH+]CC1CC1 | 182.5 |
| ethyl | CCCOCC1CC1 | CCC[OH+]CC1CC1 | 203.0 |
| tert-butyl | CC(C)(C)COCC1CC1 | CC(C)(C)C[OH+]CC1CC1 | 204.2 |